Computed bond strengths of [SiH3]C1C=CC2=CC=CC21 (gas phase, 298.15 K, from a machine-learned potential, ±0.02 eV)

bond,radicals formed,bond dissociation enthalpy (eV)
C-Si,[SiH3] + [CH]1C=CC2=CC=CC12,2.903
Si-H,[SiH2]C1C=CC2=CC=CC21 + hydrogen atom ([H]),4.020
C-H,[SiH3][C]1C=CC2=CC=CC12 + hydrogen atom ([H]),3.405
C-H,[SiH3]C1[C]=CC2=CC=CC21 + hydrogen atom ([H]),4.934
C-H,[SiH3]C1C=[C]C2=CC=CC21 + hydrogen atom ([H]),4.985
C-H,[SiH3]C1C=CC2=[C]C=CC21 + hydrogen atom ([H]),5.009
C-H,[SiH3]C1C=CC2=C[C]=CC21 + hydrogen atom ([H]),4.970
C-H,[SiH3]C1C=CC2=CC=[C]C21 + hydrogen atom ([H]),5.002
C-H,[SiH3]C1C=CC2=CC=C[C]21 + hydrogen atom ([H]),3.109